# Electron affinities of radicals, calculated (isolated molecules, 298.15 K, ±0.5 kcal/mol)

| radical | anion | electron affinity (kcal/mol) |
| --- | --- | --- |
| [CH2]S(=O)(=O)OC1CCCC1C1CC1 | [CH2-]S(=O)(=O)OC1CCCC1C1CC1 | 54.7 |
| [NH]C(=O)C(N)C(=O)OCF | [NH-]C(=O)C(N)C(=O)OCF | 76.0 |
| N[C](C(N)=O)C(=O)OCF | NC(=O)[C-](N)C(=O)OCF | 45.0 |
| [NH]C(C(N)=O)C(=O)OCF | [NH-]C(C(N)=O)C(=O)OCF | 46.0 |
| [O]B(O)C1CN1C(F)(F)F | [O-]B(O)C1CN1C(F)(F)F | 80.1 |
| O=C[CH]S(=O)(=O)NCCc1ccccc1 | O=C[CH-]S(=O)(=O)NCCc1ccccc1 | 74.3 |
| O=CCS(=O)(=O)[N]CCc1ccccc1 | O=CCS(=O)(=O)[N-]CCc1ccccc1 | 80.9 |
| [CH2]C(=O)Nc1nc(C=O)co1 | [CH2-]C(=O)Nc1nc(C=O)co1 | 54.0 |
| CC(=O)[N]c1nc(C=O)co1 | CC(=O)[N-]c1nc(C=O)co1 | 75.3 |